Bond strengths (computed, isolated molecules, 298.15 K, machine-learned potential, ±0.4 kcal/mol)

Cc1cscc1C(=O)O

| bond | radicals formed | bond dissociation enthalpy (kcal/mol) |
| --- | --- | --- |
| C-C | methyl radical, [CH3] + O=C(O)c1[c]csc1 | 107.8 |
| C-C | Cc1[c]csc1 + O=[C]O | 109.8 |
| C-O | Cc1cscc1[C]=O + hydroxyl radical, [OH] | 108.9 |
| C-H | [CH2]c1cscc1C(=O)O + hydrogen atom, [H] | 90.9 |
| C-H | Cc1[c]scc1C(=O)O + hydrogen atom, [H] | 118.2 |
| C-H | Cc1cs[c]c1C(=O)O + hydrogen atom, [H] | 118.7 |
| O-H | Cc1cscc1C([O])=O + hydrogen atom, [H] | 109.8 |

Cc1cscc1CO

| bond | radicals formed | bond dissociation enthalpy (kcal/mol) |
| --- | --- | --- |
| C-C | methyl radical, [CH3] + OCc1[c]csc1 | 107.2 |
| C-C | Cc1[c]csc1 + [CH2]O | 102.4 |
| C-O | [CH2]c1cscc1C + hydroxyl radical, [OH] | 81.7 |
| C-H | [CH2]c1cscc1CO + hydrogen atom, [H] | 90.3 |
| C-H | Cc1[c]scc1CO + hydrogen atom, [H] | 117.6 |
| C-H | Cc1cs[c]c1CO + hydrogen atom, [H] | 117.5 |
| C-H | Cc1cscc1[CH]O + hydrogen atom, [H] | 84.3 |
| O-H | Cc1cscc1C[O] + hydrogen atom, [H] | 106.1 |

Cc1cscc1F

| bond | radicals formed | bond dissociation enthalpy (kcal/mol) |
| --- | --- | --- |
| C-C | methyl radical, [CH3] + Fc1[c]csc1 | 108.4 |
| C-F | Cc1[c]csc1 + fluorine atom, [F] | 125.9 |
| C-H | [CH2]c1cscc1F + hydrogen atom, [H] | 90.5 |
| C-H | Cc1[c]scc1F + hydrogen atom, [H] | 117.9 |
| C-H | Cc1cs[c]c1F + hydrogen atom, [H] | 120.0 |

Cc1cscc1N

| bond | radicals formed | bond dissociation enthalpy (kcal/mol) |
| --- | --- | --- |
| C-C | methyl radical, [CH3] + Nc1[c]csc1 | 106.8 |
| C-N | Cc1[c]csc1 + amino radical, [NH2] | 104.6 |
| C-H | [CH2]c1cscc1N + hydrogen atom, [H] | 89.7 |
| C-H | Cc1[c]scc1N + hydrogen atom, [H] | 117.6 |
| C-H | Cc1cs[c]c1N + hydrogen atom, [H] | 118.3 |
| N-H | Cc1cscc1[NH] + hydrogen atom, [H] | 87.1 |

Cc1cscc1O

| bond | radicals formed | bond dissociation enthalpy (kcal/mol) |
| --- | --- | --- |
| C-C | methyl radical, [CH3] + Oc1[c]csc1 | 107.4 |
| C-O | Cc1[c]csc1 + hydroxyl radical, [OH] | 111.5 |
| C-H | [CH2]c1cscc1O + hydrogen atom, [H] | 90.1 |
| C-H | Cc1[c]scc1O + hydrogen atom, [H] | 117.7 |
| C-H | Cc1cs[c]c1O + hydrogen atom, [H] | 118.6 |
| O-H | Cc1cscc1[O] + hydrogen atom, [H] | 81.2 |

Cc1cscc1[N+](=O)[O-]

| bond | radicals formed | bond dissociation enthalpy (kcal/mol) |
| --- | --- | --- |
| C-C | methyl radical, [CH3] + O=[N+]([O-])c1[c]csc1 | 108.7 |
| C-H | [CH2]c1cscc1[N+](=O)[O-] + hydrogen atom, [H] | 91.6 |
| C-H | Cc1[c]scc1[N+](=O)[O-] + hydrogen atom, [H] | 118.3 |
| C-H | Cc1cs[c]c1[N+](=O)[O-] + hydrogen atom, [H] | 120.3 |
| C-N | Cc1[c]csc1 + O=[N+][O-] | 74.4 |

Clc1ccsc1

| bond | radicals formed | bond dissociation enthalpy (kcal/mol) |
| --- | --- | --- |
| C-Cl | chlorine atom, [Cl] + [c]1ccsc1 | 97.8 |
| C-H | Clc1[c]csc1 + hydrogen atom, [H] | 117.1 |
| C-H | Clc1c[c]sc1 + hydrogen atom, [H] | 117.9 |
| C-H | Clc1[c]scc1 + hydrogen atom, [H] | 119.7 |

FC(F)(F)c1ccsc1

| bond | radicals formed | bond dissociation enthalpy (kcal/mol) |
| --- | --- | --- |
| C-F | fluorine atom, [F] + F[C](F)c1ccsc1 | 120.5 |
| C-C | F[C](F)F + [c]1ccsc1 | 113.1 |
| C-H | FC(F)(F)c1[c]csc1 + hydrogen atom, [H] | 116.9 |
| C-H | FC(F)(F)c1c[c]sc1 + hydrogen atom, [H] | 118.4 |
| C-H | FC(F)(F)c1[c]scc1 + hydrogen atom, [H] | 119.5 |